Distorted molecules: computed positions (Å) and forces (eV/Å, ±0.009); atoms in the order of the SMILES, hydrogens last

# C#CC/C=N/C(=O)Cc1ccc(C(F)(F)F)cc1

Energy above the relaxed shape: 6.285 eV

atom x y z Fx Fy Fz
C1 2.447 1.931 0.011 -0.837 3.960 0.592
C2 2.736 0.833 0.454 -1.271 1.401 -1.427
C3 2.964 -0.584 0.642 4.112 4.241 3.821
C4 2.086 -1.434 0.010 -3.151 -3.499 8.803
N5 1.434 -2.143 0.943 -1.197 -0.193 -4.125
C6 0.346 -2.885 0.334 4.862 -6.312 -4.429
O7 0.590 -3.983 -0.512 -1.273 6.168 4.766
C8 -0.966 -2.454 0.619 -4.861 -3.828 3.929
C9 -1.238 -1.050 0.328 -0.375 -1.430 -4.559
C10 -1.423 -0.907 -1.055 -1.212 7.777 0.770
C11 -1.670 0.648 -1.491 1.664 -5.942 6.213
C12 -1.550 1.590 -0.491 -0.633 0.317 -5.130
C13 -1.594 3.007 -0.909 2.187 -0.571 -2.629
F14 -0.363 3.558 -1.039 1.056 -0.507 -0.009
F15 -2.173 3.818 -0.141 -2.671 1.734 2.360
F16 -2.095 3.091 -2.152 -0.711 0.195 -0.077
C17 -1.233 1.243 0.736 -0.507 6.132 3.441
C18 -1.154 0.045 1.143 1.382 -6.271 5.203
H19 2.157 3.142 -0.052 1.014 -4.281 0.012
H20 3.235 -0.567 1.793 -1.048 -1.409 -2.212
H21 3.868 -0.664 0.137 2.396 -0.538 -0.703
H22 1.959 -1.387 -0.948 -1.150 -0.172 -5.631
H23 -1.206 -2.657 1.771 0.933 0.430 -1.919
H24 -1.736 -3.327 0.175 1.917 2.760 0.564
H25 -1.504 -1.578 -1.850 0.061 -1.414 -0.558
H26 -1.709 0.785 -2.453 -0.648 1.216 -4.948
H27 -1.226 2.046 1.499 0.346 -0.457 -0.531
H28 -0.930 -0.191 2.240 -0.380 0.495 -1.587

# NCC1=C[C@H]([SiH3])C1

Energy above the relaxed shape: 3.158 eV

atom x y z Fx Fy Fz
N1 0.196 -2.619 1.084 -4.641 1.745 2.006
C2 1.018 -1.422 1.399 2.986 -3.477 -1.124
C3 0.643 -0.322 0.556 1.201 5.574 -1.347
C4 0.427 1.104 0.762 -0.995 -4.933 2.534
C5 -0.046 1.354 -0.573 8.237 1.554 -3.545
Si6 -1.653 1.708 -1.184 -2.277 0.377 -1.830
C7 0.686 -0.085 -1.010 -2.339 0.214 2.385
H8 -0.911 -2.177 1.271 3.757 -2.003 -0.836
H9 0.160 -2.898 0.113 0.370 0.476 -0.247
H10 2.158 -1.882 1.282 -2.465 1.683 0.012
H11 0.927 -1.215 2.440 -0.226 0.232 0.732
H12 0.258 1.623 1.723 0.157 -0.073 -0.718
H13 0.948 2.089 -1.105 -3.211 -0.958 1.043
H14 -1.762 1.886 -2.720 0.332 -0.257 1.115
H15 -2.525 0.558 -0.805 0.037 0.205 -0.012
H16 -2.149 2.960 -0.619 -0.193 0.179 0.242
H17 1.636 -0.217 -1.534 -0.054 0.831 0.312
H18 -0.077 -0.576 -1.548 -0.675 -1.373 -0.724